Computed positions (Å) and forces (eV/Å, ±0.009), distorted molecules. Atoms in the order of the SMILES, hydrogens last

N[C@H]1C(=O)NC(=O)[C@H]1N

Energy above the relaxed shape: 0.145 eV

atom x y z Fx Fy Fz
N1 0.389 0.337 1.690 -0.039 0.092 0.068
C2 0.595 -0.531 0.538 -2.907 1.813 -0.219
C3 -0.616 -1.455 0.484 -0.072 0.086 -0.071
O4 -0.854 -2.374 1.225 0.016 -0.027 0.027
N5 -1.439 -1.009 -0.533 -0.030 -0.014 0.010
C6 -0.947 0.097 -1.208 0.043 -0.033 0.040
O7 -1.555 0.757 -2.009 -0.028 0.033 -0.039
C8 0.504 0.283 -0.759 -0.056 0.022 -0.003
N9 0.950 1.648 -0.618 -0.013 -0.010 0.002
H10 0.291 -0.227 2.524 0.003 -0.004 0.007
H11 1.199 0.930 1.809 0.005 -0.007 0.007
H12 1.433 -1.083 0.582 3.051 -1.957 0.181
H13 -2.366 -1.375 -0.680 0.014 0.003 -0.003
H14 1.114 -0.204 -1.524 0.006 -0.001 0.002
H15 0.313 2.147 -0.009 0.005 -0.004 -0.008
H16 0.918 2.109 -1.517 0.000 0.008 -0.004

C#CCCl

Energy above the relaxed shape: 1.012 eV

atom x y z Fx Fy Fz
C1 -1.743 0.126 0.058 6.258 0.030 -0.667
C2 -0.521 -0.020 0.034 -3.219 1.050 -0.393
C3 0.877 0.086 -0.163 0.565 -5.809 3.058
Cl4 1.644 0.977 1.088 0.779 1.082 0.830
H5 -2.658 -0.092 0.304 -4.583 -0.699 0.937
H6 1.274 -1.114 0.019 -0.788 3.224 -0.849
H7 1.139 0.369 -1.093 0.988 1.123 -2.917

CC(=O)CC(=O)/N=C\OC(F)(F)F

Energy above the relaxed shape: 6.942 eV

atom x y z Fx Fy Fz
C1 1.600 1.177 -0.912 3.059 4.078 -1.778
C2 0.573 0.376 -1.415 -6.782 -3.955 -3.573
O3 -0.603 0.717 -1.904 5.757 -1.150 2.511
C4 0.893 -1.294 -1.336 11.324 8.479 4.937
C5 0.801 -1.576 0.075 1.680 -2.792 3.974
O6 1.834 -1.797 0.878 -5.605 1.460 -3.522
N7 -0.683 -1.868 0.308 1.538 2.569 2.680
C8 -1.345 -0.904 0.958 -9.440 -23.172 -6.168
O9 -0.988 0.099 1.226 8.991 20.840 4.785
C10 -1.749 1.148 1.676 -1.976 -0.491 3.320
F11 -2.217 0.644 2.897 -0.344 1.032 -1.824
F12 -1.150 2.290 2.043 0.065 -1.936 -1.753
F13 -2.714 1.357 0.799 0.599 0.289 0.963
H14 2.530 1.084 -1.711 -2.030 -0.052 2.294
H15 1.263 2.267 -1.054 0.597 -1.410 0.662
H16 1.892 0.945 0.116 0.197 -0.057 -0.397
H17 2.029 -1.618 -1.690 -2.562 1.482 0.824
H18 0.360 -1.784 -1.841 -8.368 -6.500 -7.058
H19 -2.540 -1.274 1.239 3.300 1.285 -0.875

C=C/C=C\C=C\Cc1ccccc1

Energy above the relaxed shape: 1.830 eV

atom x y z Fx Fy Fz
C1 1.144 -2.776 -3.280 -0.157 1.752 -2.611
C2 0.709 -1.738 -2.589 -0.427 2.467 1.568
C3 0.356 -0.449 -3.241 -0.826 1.088 0.712
C4 -0.137 0.711 -2.667 1.302 -4.683 4.021
C5 -0.319 0.819 -1.137 0.462 2.730 -2.342
C6 -0.613 2.046 -0.590 -0.490 -1.766 -1.042
C7 -0.784 2.217 0.904 -0.610 2.879 -1.808
C8 -0.430 1.092 1.718 -1.764 -3.844 2.096
C9 -1.459 0.039 2.075 0.255 6.413 -3.766
C10 -1.070 -0.984 2.760 -1.421 -4.646 3.025
C11 0.196 -1.143 3.291 3.196 0.643 -0.063
C12 1.262 -0.236 3.016 -5.029 0.179 -1.582
C13 0.821 0.852 2.203 3.485 2.504 -0.429
H14 1.272 -2.634 -4.395 -0.243 -0.569 1.412
H15 1.404 -3.648 -2.812 0.702 -2.098 0.811
H16 0.692 -1.701 -1.455 -0.153 -0.494 -1.542
H17 0.433 -0.389 -4.314 0.260 -0.332 -0.347
H18 -0.270 1.544 -3.224 -0.637 2.405 -1.665
H19 0.041 0.046 -0.495 -0.228 -0.565 0.144
H20 -0.867 2.901 -1.273 0.255 -0.831 0.883
H21 -1.834 2.491 1.076 0.054 -0.071 0.004
H22 -0.241 3.170 1.078 0.027 -0.632 0.697
H23 -2.491 0.242 1.724 0.765 -0.489 0.303
H24 -1.866 -1.750 3.036 1.264 0.888 -0.334
H25 0.449 -1.998 3.871 -0.177 -0.602 0.375
H26 2.252 -0.336 3.293 1.611 -0.294 0.738
H27 1.601 1.709 1.907 -1.473 -2.034 0.740

O=C1C[C@H](c2ccc(F)cc2)CO1

Energy above the relaxed shape: 0.656 eV

atom x y z Fx Fy Fz
O1 -2.769 -3.187 1.156 -2.755 -1.500 0.555
C2 -1.863 -2.465 1.080 2.948 0.498 -1.222
C3 -1.749 -1.125 0.381 -2.627 0.780 0.294
C4 -0.494 -0.574 0.907 2.378 1.193 0.451
C5 0.211 0.481 0.053 -0.088 0.015 0.132
C6 0.551 0.179 -1.282 0.449 3.106 1.757
C7 1.156 1.172 -2.051 0.558 -0.642 -2.331
C8 1.415 2.428 -1.514 -0.169 -1.238 -0.523
F9 2.055 3.326 -2.268 -0.113 0.225 0.088
C10 1.048 2.715 -0.222 1.338 2.331 0.414
C11 0.513 1.767 0.594 -1.189 -2.433 -1.006
C12 0.385 -1.844 1.074 -3.208 -0.225 0.212
O13 -0.602 -2.891 1.457 0.499 1.375 -0.167
H14 -2.685 -0.501 0.579 1.307 -0.795 -0.115
H15 -1.731 -1.252 -0.703 0.112 -0.351 0.055
H16 -0.630 -0.114 1.900 -0.141 -0.381 -0.248
H17 0.350 -0.740 -1.686 -0.450 -2.089 -0.951
H18 1.438 0.930 -3.150 -0.429 0.639 2.080
H19 1.322 3.713 0.169 -0.343 -0.630 -0.250
H20 0.184 1.960 1.587 0.063 0.342 0.617
H21 0.806 -2.145 0.155 0.654 -0.296 -1.001
H22 1.082 -1.768 1.842 1.208 0.079 1.160

OC[C@H](S)CC1CCC1

Energy above the relaxed shape: 6.503 eV

atom x y z Fx Fy Fz
O1 0.213 -0.366 -3.415 -0.315 -2.224 -1.770
C2 -0.140 0.033 -2.146 -3.158 7.599 -7.595
C3 -0.680 -0.813 -1.246 1.995 -4.801 1.580
S4 -1.841 -2.023 -1.762 -2.280 0.658 -0.911
C5 -1.131 -0.036 -0.172 4.181 -3.320 9.108
C6 0.350 0.618 0.512 -5.794 -0.053 3.454
C7 0.008 0.949 2.151 3.843 -2.695 -1.361
C8 1.647 0.610 2.420 -2.061 -0.061 -0.129
C9 1.493 -0.269 1.016 -0.915 1.651 3.517
H10 -0.456 -0.998 -3.825 1.122 1.242 1.210
H11 0.482 0.880 -2.000 1.666 -0.317 1.570
H12 -1.081 0.872 -2.276 1.073 -1.455 -0.297
H13 0.318 -1.368 -1.032 -1.833 -0.447 0.925
H14 -2.952 -1.092 -1.782 1.559 -1.406 -0.080
H15 -1.976 0.537 0.032 -1.234 1.317 -1.008
H16 -1.321 -0.969 0.759 0.284 2.567 -2.316
H17 0.358 1.588 0.019 1.570 -0.215 -0.012
H18 -0.549 0.189 2.678 -0.398 -0.444 -0.468
H19 -0.254 1.862 2.535 -0.811 2.465 0.293
H20 2.127 1.654 2.199 -0.172 -2.270 0.865
H21 1.922 -0.033 3.498 -0.518 2.232 -3.322
H22 1.373 -1.277 1.436 -0.966 0.154 -0.936
H23 2.354 -0.209 0.513 3.161 -0.175 -2.316

S[C@H]1C[C@@H]1c1ccc(Cl)cc1

Energy above the relaxed shape: 9.311 eV

atom x y z Fx Fy Fz
S1 -0.417 -2.233 -2.985 2.079 -3.048 -2.120
C2 0.357 -1.678 -1.611 0.387 1.492 5.246
C3 1.661 -0.871 -1.466 -2.763 -1.399 7.164
C4 0.331 -0.156 -1.263 -1.285 -1.172 -3.472
C5 -0.167 0.213 0.079 9.116 4.633 -0.562
C6 0.862 1.144 0.787 -13.938 -3.347 9.689
C7 0.348 1.821 2.098 0.802 -4.100 -6.205
C8 -1.042 1.434 2.519 19.254 18.703 14.570
Cl9 -1.488 2.324 3.874 -0.980 0.551 1.704
C10 -1.634 0.768 1.893 -20.053 -20.454 -14.372
C11 -1.255 0.102 0.705 -6.611 -3.240 -2.180
H12 0.668 -3.307 -3.064 -2.411 1.680 -0.522
H13 0.146 -2.250 -0.661 0.144 0.458 -1.240
H14 2.178 -1.087 -0.322 -0.794 0.577 -4.037
H15 2.014 -0.786 -2.376 3.069 0.895 -3.763
H16 -0.012 0.393 -2.283 0.632 -0.693 2.896
H17 1.539 1.471 0.313 9.727 4.236 -5.936
H18 1.063 2.520 2.413 0.084 1.044 1.328
H19 -2.742 0.301 2.293 2.845 1.799 -1.084
H20 -1.973 -0.521 -0.077 0.697 1.384 2.896

CS(=O)(=O)/C=C\C(=O)OO

Energy above the relaxed shape: 2.820 eV

atom x y z Fx Fy Fz
C1 -1.995 -0.124 0.765 -0.921 0.936 -1.698
S2 -0.438 -0.771 0.925 -3.532 2.581 18.410
O3 -0.548 -1.360 2.533 0.440 2.532 -5.921
O4 -0.056 -1.729 0.120 3.302 -7.404 -8.914
C5 0.677 0.491 1.251 0.464 1.017 -1.431
C6 1.427 0.867 0.219 0.582 0.491 -0.007
C7 1.359 0.284 -1.148 0.272 0.202 -0.076
O8 2.249 -0.288 -1.717 -0.071 -0.002 0.018
O9 0.173 0.565 -1.717 -0.071 -0.027 -0.023
O10 0.112 0.017 -3.043 -0.035 -0.024 0.010
H11 -2.726 -0.929 0.789 0.283 -0.138 0.025
H12 -1.915 0.297 -0.233 -0.901 0.459 -0.349
H13 -2.243 0.631 1.507 0.411 -0.135 0.010
H14 0.781 0.939 2.230 -0.392 -0.390 -0.006
H15 2.177 1.637 0.343 0.166 -0.107 -0.033
H16 0.984 -0.427 -3.092 0.005 0.006 -0.014